Isomers (computed, gas phase, 298.15 K, ±0.3 kcal/mol)

C12H14N2O6:

isomer	ΔH relative to the lowest isomer listed (kcal/mol)
O=C(O)[C@]12CCCC[C@@]1(C(=O)Oc1nnco1)OCC2	0.0
O=C(O)[C@]12CCCC[C@]1(C(=O)Oc1nnco1)OCC2	8.5

C19H28N2O2S:

isomer	ΔH relative to the lowest isomer listed (kcal/mol)
OCC/C(=C/[C@H]1CCC[C@H]2CSC[C@H](CCO)[C@@H]21)c1ncccn1	3.9
OCC/C(=C/[C@H]1CCC[C@H]2CSC[C@H](CCO)[C@H]21)c1ncccn1	1.2
OCC/C(=C/[C@H]1CCC[C@H]2CSC[C@@H](CCO)[C@H]21)c1ncccn1	1.6
OCC/C(=C/[C@H]1CCC[C@H]2CSC[C@@H](CCO)[C@@H]21)c1ncccn1	0.0

C11H9NO5:

isomer	ΔH relative to the lowest isomer listed (kcal/mol)
O=C(O)/C=C/C(=O)Cc1ccc([N+](=O)[O-])cc1	0.0
O=C(O)/C=C\C(=O)Cc1ccc([N+](=O)[O-])cc1	2.3

C6H10FNO:

isomer	ΔH relative to the lowest isomer listed (kcal/mol)
NC(=O)C[C@H](F)C1CC1	7.3
COCC[C@H](F)CC#N	20.2
COC[C@H](F)CCC#N	20.8
C=C(C)C[C@H](F)C(N)=O	0.0
O=N[C@H](CF)C1CCC1	75.8

C2H5BClNO3:

isomer	ΔH relative to the lowest isomer listed (kcal/mol)
O=N[C@H](CCl)B(O)O	20.9
O/N=C(/CCl)B(O)O	4.1
O/N=C(\Cl)CB(O)O	0.0

C8H8O3:

isomer	ΔH relative to the lowest isomer listed (kcal/mol)
O=C(/C=C/CO)c1ccco1	0.0
O=C(/C=C\CO)c1ccco1	0.3